Calculated vibrations (gas phase, harmonic):

**C=C[C@](O)(C#N)CP(C)C, C7H12NOP**

Frequencies (harmonic, cm-1): 52, 76, 96, 121, 166, 177, 198, 217, 228, 275, 282, 299, 335, 410, 469, 482, 560, 610, 675, 690, 716, 737, 776, 807, 841, 897, 933, 962, 976, 1007, 1010, 1027, 1071, 1180, 1249, 1257, 1322, 1326, 1338, 1381, 1441, 1458, 1469, 1469, 1478, 1485, 1695, 2276, 3028, 3030, 3035, 3099, 3117, 3118, 3132, 3141, 3164, 3179, 3264, 3725
Zero-point energy: 467 kJ/mol
Entropy at 298.15 K (vibrations below 60 cm^-1 counted as 60): 457.5 J/(mol K)
Rotational constants (GHz): 1.754, 0.769, 0.622

**C=C[C@](O)(C#N)C[S@](C)=O, C6H9NO2S**

Frequencies (harmonic, cm-1): 52, 78, 99, 156, 174, 194, 218, 274, 282, 334, 360, 376, 428, 481, 558, 611, 647, 689, 707, 721, 760, 886, 952, 968, 970, 1009, 1013, 1041, 1071, 1088, 1177, 1262, 1265, 1325, 1338, 1424, 1431, 1454, 1474, 1488, 1695, 2279, 3045, 3053, 3128, 3152, 3162, 3164, 3179, 3266, 3577
Zero-point energy: 380 kJ/mol
Entropy at 298.15 K (vibrations below 60 cm^-1 counted as 60): 434.9 J/(mol K)
Rotational constants (GHz): 1.824, 0.803, 0.705

**C=C[C@](O)(C#N)C[N+](=O)[O-], C5H6N2O3**

Frequencies (harmonic, cm-1): 37, 80, 95, 149, 173, 234, 309, 330, 362, 441, 483, 553, 567, 593, 621, 687, 742, 791, 934, 941, 977, 1010, 1016, 1061, 1142, 1214, 1282, 1328, 1336, 1398, 1408, 1457, 1461, 1622, 1696, 2285, 3101, 3168, 3179, 3186, 3269, 3738
Zero-point energy: 302 kJ/mol
Entropy at 298.15 K (vibrations below 60 cm^-1 counted as 60): 410.0 J/(mol K)
Rotational constants (GHz): 2.113, 0.995, 0.875

**C=C[C@](O)(C#N)Cc1ccc(F)cc1, C11H10FNO**

Frequencies (harmonic, cm-1): 40, 60, 72, 91, 144, 174, 196, 252, 300, 324, 363, 377, 410, 428, 432, 477, 494, 531, 570, 628, 645, 678, 715, 761, 784, 836, 854, 864, 913, 963, 964, 982, 1010, 1011, 1035, 1047, 1073, 1119, 1180, 1187, 1234, 1260, 1270, 1312, 1324, 1328, 1346, 1382, 1450, 1457, 1480, 1554, 1641, 1659, 1697, 2279, 3058, 3114, 3165, 3180, 3180, 3192, 3217, 3219, 3265, 3781
Zero-point energy: 485 kJ/mol
Entropy at 298.15 K (vibrations below 60 cm^-1 counted as 60): 471.7 J/(mol K)
Rotational constants (GHz): 1.606, 0.377, 0.338

**C=C[C@](O)(C#N)Cc1ccccc1, C11H11NO**

Frequencies (harmonic, cm-1): 43, 68, 79, 102, 151, 173, 254, 269, 301, 361, 383, 412, 424, 458, 492, 555, 592, 628, 642, 692, 707, 718, 786, 836, 865, 906, 939, 965, 992, 999, 1010, 1012, 1019, 1039, 1051, 1096, 1122, 1157, 1176, 1203, 1233, 1267, 1317, 1324, 1343, 1368, 1397, 1460, 1479, 1489, 1534, 1631, 1654, 1696, 2285, 3058, 3115, 3155, 3172, 3178, 3183, 3191, 3200, 3210, 3250, 3764
Zero-point energy: 506 kJ/mol
Entropy at 298.15 K (vibrations below 60 cm^-1 counted as 60): 453.4 J/(mol K)
Rotational constants (GHz): 1.767, 0.512, 0.451